Geometry of O=C(O)[C@@H]1CC[C@@H](F)C1, C6H9FO2 (computed, gas phase, Å, at the energy minimum):

Rotational constants (GHz): 3.621, 1.016, 0.975

18
O=C(O)[C@@H]1CC[C@@H](F)C1
O -2.3785 0.0280 0.5323
C -1.5055 -0.7620 0.7876
O -1.6139 -1.6512 1.7968
C -0.1673 -0.8569 0.1059
C 0.8492 0.0194 0.8899
C 0.8777 1.3318 0.1101
C 0.8149 0.8632 -1.3273
F 2.0668 0.3390 -1.6728
C -0.2032 -0.2649 -1.3171
H -2.4698 -1.4856 2.2118
H 0.1423 -1.8985 0.1219
H 1.8282 -0.4535 0.8494
H 0.5776 0.1399 1.9366
H -0.0146 1.9238 0.3216
H 1.7580 1.9397 0.3063
H 0.5953 1.6453 -2.0507
H -1.1927 0.1416 -1.5199
H 0.0355 -0.9992 -2.0823